Reaction energies, computed (isolated molecules, 298.15 K, from a machine-learned potential, ±0.03 eV)

reaction                                                             type                                                   reaction enthalpy (eV)  Gibbs energy of reaction (eV)  log10 K
NCN1CCN(S)CC1 + ClCl = NCN1CCN(S)C(Cl)C1 + Cl                        chlorination of a saturated carbon                     -1.439                  -1.410                         23.8
NCN1CCN(S)CC1 + ClCl = NCN1CCN(S)CC1Cl + Cl                          chlorination of a saturated carbon                     -1.384                  -1.376                         23.3
NCN1CCN([N+](=O)[O-])CC1 + ClCl = NCN1CCN([N+](=O)[O-])C(Cl)C1 + Cl  chlorination of a saturated carbon                     -1.315                  -1.283                         21.7
NCN1CCN([N+](=O)[O-])CC1 + ClCl = NCN1CCN([N+](=O)[O-])CC1Cl + Cl    chlorination of a saturated carbon                     -1.439                  -1.417                         24.0
NN1CCN(C(=O)O)CC1 + CN = CNC(=O)N1CCN(N)CC1 + O                      condensation of the acid with methylamine              -0.115                  -0.080                         1.4
NN1CCN(C(=O)O)CC1 + ClCl = NN1CCN(C(=O)O)C(Cl)C1 + Cl                chlorination of a saturated carbon                     -1.336                  -1.309                         22.1
NN1CCN(C(=O)O)CC1 + CO = COC(=O)N1CCN(N)CC1 + O                      esterification with methanol                           -0.174                  -0.124                         2.1
NN1CCN(C(=O)O)CC1 + ClCl = NN1CCN(C(=O)O)CC1Cl + Cl                  chlorination of a saturated carbon                     -1.515                  -1.478                         25.0
NN1CCN(C=O)CC1 + OO = NN1CCN(C(=O)O)CC1 + O                          oxidation of the C(=O)-H group with hydrogen peroxide  -3.560                  -3.502                         59.2
NN1CCN(C=O)CC1 + ClCl = NN1CCN(C=O)CC1Cl + Cl                        chlorination of a saturated carbon                     -1.529                  -1.494                         25.2
NN1CCN(C=O)CC1 + ClCl = NN1CCN(C=O)C(Cl)C1 + Cl                      chlorination of a saturated carbon                     -1.318                  -1.296                         21.9
NN1CCN(CO)CC1 = NN1CCN(C=O)CC1 + [H][H]                              loss of hydrogen from the alcohol                      0.070                   -0.311                         5.3
NN1CCN(CO)CC1 + ClCl = NN1CCN(CO)CC1Cl + Cl                          chlorination of a saturated carbon                     -1.515                  -1.490                         25.2
NN1CCN(CO)CC1 + ClCl = NN1CCN(CO)C(Cl)C1 + Cl                        chlorination of a saturated carbon                     -1.424                  -1.402                         23.7
NN1CCN(F)CC1 + ClCl = NN1CCN(F)CC1Cl + Cl                            chlorination of a saturated carbon                     -1.459                  -1.435                         24.2
NN1CCN(F)CC1 + ClCl = NN1CCN(F)C(Cl)C1 + Cl                          chlorination of a saturated carbon                     -1.258                  -1.237                         20.9
NN1CCN(S)CC1 + ClCl = NN1CCN(S)CC1Cl + Cl                            chlorination of a saturated carbon                     -1.226                  -1.196                         20.2
NN1CCN(S)CC1 + ClCl = NN1CCN(S)C(Cl)C1 + Cl                          chlorination of a saturated carbon                     -1.434                  -1.406                         23.8
NN1CCN([N+](=O)[O-])CC1 + ClCl = NN1CCN([N+](=O)[O-])C(Cl)C1 + Cl    chlorination of a saturated carbon                     -1.292                  -1.259                         21.3
NN1CCN([N+](=O)[O-])CC1 + ClCl = NN1CCN([N+](=O)[O-])CC1Cl + Cl      chlorination of a saturated carbon                     -1.454                  -1.427                         24.1
NN1CCNCC1 + ClCl = NN1CCNCC1Cl + Cl                                  chlorination of a saturated carbon                     -1.389                  -1.365                         23.1
NN1CCNCC1 + ClCl = NN1CCNC(Cl)C1 + Cl                                chlorination of a saturated carbon                     -1.375                  -1.356                         22.9
O=C(O)N1CCN(Br)CC1 + ClCl = O=C(O)N1CCN(Br)C(Cl)C1 + Cl              chlorination of a saturated carbon                     -1.376                  -1.338                         22.6
O=C(O)N1CCN(Br)CC1 + CO = COC(=O)N1CCN(Br)CC1 + O                    esterification with methanol                           -0.180                  -0.129                         2.2
O=C(O)N1CCN(Br)CC1 + ClCl = O=C(O)N1CCN(Br)CC1Cl + Cl                chlorination of a saturated carbon                     -1.311                  -1.283                         21.7
O=C(O)N1CCN(Br)CC1 + CN = CNC(=O)N1CCN(Br)CC1 + O                    condensation of the acid with methylamine              -0.126                  -0.073                         1.2
O=C(O)N1CCN(C(F)(F)F)CC1 + ClCl = O=C(O)N1CCN(C(F)(F)F)CC1Cl + Cl    chlorination of a saturated carbon                     -1.317                  -1.286                         21.7
O=C(O)N1CCN(C(F)(F)F)CC1 + CO = COC(=O)N1CCN(C(F)(F)F)CC1 + O        esterification with methanol                           -0.180                  -0.127                         2.2
O=C(O)N1CCN(C(F)(F)F)CC1 + ClCl = O=C(O)N1CCN(C(F)(F)F)C(Cl)C1 + Cl  chlorination of a saturated carbon                     -1.328                  -1.290                         21.8
O=C(O)N1CCN(C(F)(F)F)CC1 + CN = CNC(=O)N1CCN(C(F)(F)F)CC1 + O        condensation of the acid with methylamine              -0.110                  -0.070                         1.2
O=C(O)N1CCN(C2CC2)CC1 + [H][H] = CCCN1CCN(C(=O)O)CC1                 opening of the three-membered ring with hydrogen       -1.768                  -1.419                         24.0
O=C(O)N1CCN(C2CC2)CC1 + CO = COC(=O)N1CCN(C2CC2)CC1 + O              esterification with methanol                           -0.452                  -0.388                         6.6
O=C(O)N1CCN(C2CC2)CC1 + ClCl = O=C(O)N1CCN(C2CC2)CC1Cl + Cl          chlorination of a saturated carbon                     -1.646                  -1.607                         27.2
O=C(O)N1CCN(C2CC2)CC1 + CN = CNC(=O)N1CCN(C2CC2)CC1 + O              condensation of the acid with methylamine              -0.379                  -0.327                         5.5
O=C(O)N1CCN(C2CC2)CC1 + [H][H] = CC(C)N1CCN(C(=O)O)CC1               opening of the three-membered ring with hydrogen       -1.804                  -1.449                         24.5
O=C(O)N1CCN(C2CC2)CC1 + ClCl = O=C(O)N1CCN(C2CC2Cl)CC1 + Cl          chlorination of a saturated carbon                     -1.493                  -1.465                         24.8